**Vibrations (computed, isolated molecules, harmonic)**

Cc1ccc([SiH2]OCc2ccncc2)cc1, C13H15NOSi

Vibrational wavenumbers, cm⁻¹: 23, 33, 37, 54, 60, 68, 132, 168, 196, 213, 280, 323, 348, 360, 381, 397, 413, 488, 497, 601, 630, 634, 655, 676, 726, 742, 767, 784, 808, 814, 818, 851, 862, 884, 907, 962, 970, 976, 990, 1001, 1008, 1009, 1018, 1042, 1064, 1089, 1106, 1116, 1130, 1141, 1211, 1235, 1245, 1248, 1257, 1296, 1300, 1343, 1361, 1405, 1416, 1423, 1445, 1495, 1498, 1513, 1531, 1540, 1601, 1613, 1649, 1652, 2224, 2278, 3012, 3039, 3078, 3106, 3128, 3156, 3159, 3167, 3170, 3176, 3180, 3189, 3198
Zero-point energy: 651 kJ/mol
Entropy at 298.15 K (vibrations below 60 cm^-1 counted as 60): 526.8 J/(mol K)
Rotational constants (GHz): 0.601, 0.504, 0.331

Oc1coc(-c2ccccc2)n1, C9H7NO2

Vibrational wavenumbers, cm⁻¹: 48, 96, 130, 241, 320, 320, 362, 372, 408, 497, 516, 625, 651, 673, 701, 704, 734, 735, 791, 863, 945, 956, 996, 1010, 1016, 1028, 1046, 1084, 1104, 1147, 1174, 1196, 1200, 1282, 1323, 1351, 1376, 1419, 1484, 1524, 1592, 1636, 1658, 1696, 3186, 3195, 3204, 3212, 3215, 3322, 3831
Zero-point energy: 378 kJ/mol
Entropy at 298.15 K (vibrations below 60 cm^-1 counted as 60): 398.2 J/(mol K)
Rotational constants (GHz): 3.068, 0.528, 0.451